# Calculated tautomeric equilibria (gas phase, 298.15 K, ±0.018 eV)

tautomer A: tautomer B, ΔH (A to B) (eV), ΔG (A to B) (eV)
- CC1CC(C#N)C(=O)O1: CC1CC(C#N)=C(O)O1, 0.633, 0.623